Bonds broken and formed (computed, isolated molecules, 298.15 K, bond dissociation enthalpies in kJ/mol, ±2 kJ/mol)

COCC=CC(C)C + BrBr → COCC=CBr + CC(C)Br
Broken: C-C in COCC=CC(C)C 417, Br-Br in BrBr 192
Formed: C-Br in COCC=CBr 337, C-Br in CC(C)Br 298
ΔH = 609 - 635 = -26 kJ/mol